**Computed reaction energies (gas phase, 298.15 K, machine-learned potential, ±0.6 kcal/mol)**

reaction,type,ΔH (kcal/mol)
CC(C)c1ccnnn1 + ClCl → CC(CCl)c1ccnnn1 + Cl,chlorination of a saturated carbon,-28.6
CC(C)c1ccnnn1 + O[N+](=O)[O-] → CC(C)c1nnncc1[N+](=O)[O-] + O,nitration of the aromatic ring with nitric acid,-22.2
CC(C)c1ccnnn1 + ClCl → CC(C)(Cl)c1ccnnn1 + Cl,chlorination of a saturated carbon,-31.0
CC(C)c1ccnnn1 + ClCl → CC(C)c1nnncc1Cl + Cl,chlorination of the aromatic ring,-27.6
CC(C)(C)C(=O)CC=O + O → CC(C)(C)C(=O)CC(O)O,hydration of the carbonyl group,-10.6
CC(C)(C)C(=O)CC=O + [H][H] → CC(C)(C)C(O)CC=O,hydrogenation of the C=O bond,-17.2
CC(C)(C)C(=O)CC=O + C → CC + CC(C)C(=O)CC=O,exchange of groups with methane,4.4
CC(C)(C)C(=O)CC=O + NO → CC(C)(C)C(=O)CC=NO + O,oxime formation,-13.8
CNS(=O)(=O)c1onc(C(F)(F)F)c1CC(F)(F)F + ClCl → O=S(=O)(NCCl)c1onc(C(F)(F)F)c1CC(F)(F)F + Cl,chlorination of a saturated carbon,-28.3
CNS(=O)(=O)c1onc(C(F)(F)F)c1CC(F)(F)F + C → CNS(=O)(=O)c1onc(C)c1CC(F)(F)F + FC(F)F,exchange of groups with methane,-4.5
CNS(=O)(=O)c1onc(C(F)(F)F)c1CC(F)(F)F + C → CC(F)(F)F + CNS(=O)(=O)c1onc(C(F)(F)F)c1C,exchange of groups with methane,-1.5
CNS(=O)(=O)c1onc(C(F)(F)F)c1CC(F)(F)F + ClCl → CNS(=O)(=O)c1onc(C(F)(F)F)c1C(Cl)C(F)(F)F + Cl,chlorination of a saturated carbon,-18.9